Conformers (calculated, gas phase, atoms numbered as in the SMILES, hydrogens last, machine-learned potential, ±0.4 kJ/mol)

CCNC(=O)[C@H](N)C(C)=O:

conformer	shape	ΔE (kJ/mol)
1	C1-C2-N3-C4 82°; C2-N3-C4-O5 2°; N3-C4-C6-N7 9°; C4-C6-N7-H18 122°; C4-C6-C8-C9 -67°; hydrogen bond N3-H···N7 2.11 Å; hydrogen bond N7-H···O10 2.08 Å	0.00
2	C1-C2-N3-C4 -84°; C2-N3-C4-O5 -2°; N3-C4-C6-N7 7°; C4-C6-N7-H18 -121°; C4-C6-C8-C9 -67°; hydrogen bond N3-H···N7 2.10 Å; hydrogen bond N7-H···O10 2.08 Å	0.10
3	C1-C2-N3-C4 -85°; C2-N3-C4-O5 -1°; N3-C4-C6-N7 9°; C4-C6-N7-H18 -129°; C4-C6-C8-C9 -61°; hydrogen bond N3-H···N7 2.11 Å; hydrogen bond N7-H···O10 2.07 Å	0.20
4	C1-C2-N3-C4 82°; C2-N3-C4-O5 8°; N3-C4-C6-N7 -177°; C4-C6-N7-H18 114°; C4-C6-C8-C9 110°; hydrogen bond N3-H···O10 2.13 Å; hydrogen bond N7-H···O5 2.09 Å	7.16

CCNC(=O)[C@H](N)C1CC1:

conformer	shape	ΔE (kJ/mol)
1	C1-C2-N3-C4 -83°; C2-N3-C4-O5 -5°; N3-C4-C6-N7 21°; C4-C6-N7-H18 78°; C4-C6-C8-C9 -80°	0.00
2	C1-C2-N3-C4 81°; C2-N3-C4-O5 4°; N3-C4-C6-N7 -15°; C4-C6-N7-H18 166°; C4-C6-C8-C9 -86°	5.79